Proton affinities (calculated, isolated molecules, 298.15 K, ±0.02 eV)

**CCC(=N)CC1CO1**

ion formed	atom	proton affinity (eV)
CCC(=[NH2+])CC1CO1	N	9.961

**COC(=O)c1ccns1**

ion formed	atom	proton affinity (eV)
COC(=O)c1cc[nH+]s1	N	9.045
COC(=[OH+])c1ccns1	O	8.374
C[OH+]C(=O)c1ccns1	O	7.474

**C#CCCC(O)CN**

ion formed	atom	proton affinity (eV)
C#CCCC(O)C[NH3+]	N	9.814